Distorted molecules, computed positions (Å), displacements from the relaxed shape (Å), forces (eV/Å, ±0.009) and work on the way back, half of force times distance (eV). Atoms in the order of the SMILES, hydrogens last

## C(Cc1ccccc1)=C(C1CC1)C1CC1

atom  x (Å)   y (Å)   z (Å)   dx (Å)  dy (Å)  dz (Å)  Fx (eV/Å)  Fy (eV/Å)  Fz (eV/Å)  work (eV)
C1    -0.567  0.043   -1.307  0.041   -0.003  -0.048  1.313      -5.883     1.739      0.006
C2    -0.095  1.347   -1.335  -0.036  -0.094  -0.004  1.550      5.736      0.382      0.298
C3    -0.157  2.297   0.045   0.112   0.098   0.084   -5.992     2.368      -8.991     0.597
C4    -1.099  3.501   -0.055  -0.085  0.127   -0.050  8.242      -7.059     10.791     1.068
C5    -1.219  4.113   1.150   -0.018  0.046   -0.039  -2.680     2.979      -1.567     -0.123
C6    -0.696  3.702   2.287   -0.058  0.113   -0.079  3.963      -6.423     2.308      0.569
C7    0.077   2.358   2.318   -0.029  -0.055  -0.025  -0.979     4.677      2.928      0.151
C8    0.279   1.781   1.123   -0.005  0.059   -0.029  3.131      -4.982     4.588      0.221
C9    0.136   -1.180  -1.006  0.057   -0.094  0.035   -1.314     4.251      -0.770     0.251
C10   1.606   -1.114  -0.809  0.047   -0.009  0.089   -0.634     2.066      -2.252     0.124
C11   2.284   -1.908  0.210   0.059   -0.093  -0.052  -3.472     -1.348     2.784      0.112
C12   2.406   -2.315  -1.154  0.036   0.041   -0.027  2.623      4.291      1.286      -0.118
C13   -0.582  -2.466  -0.986  0.043   -0.071  -0.060  0.681      2.266      0.736      0.088
C14   -1.147  -2.988  0.289   -0.168  -0.032  -0.143  15.834     -7.412     16.230     2.372
C15   -1.923  -2.450  -0.430  0.137   0.049   0.075   -18.274    6.541      -12.993    1.579
H16   -1.606  0.029   -1.406  0.079   0.058   -0.055  -1.567     -0.761     -0.243     0.077
H17   0.944   1.452   -1.527  -0.061  0.020   0.041   1.177      -0.330     -0.468     0.049
H18   -0.560  1.919   -2.195  -0.005  -0.064  -0.057  0.173      -0.385     1.108      0.020
H19   -1.406  3.709   -0.864  0.047   -0.043  0.056   -4.394     3.115      -10.534    0.465
H20   -1.861  4.987   1.233   -0.076  0.010   0.035   0.015      0.131      -0.192     0.003
H21   -0.850  4.090   3.234   -0.070  -0.036  -0.059  -0.433     1.215      1.312      0.045
H22   0.605   1.963   3.260   0.058   -0.070  0.006   -1.291     0.771      -1.421     0.069
H23   0.768   0.747   1.208   -0.084  -0.052  0.069   -0.523     1.473      -0.848     0.046
H24   2.084   -0.125  -1.107  0.027   0.069   0.091   -0.720     -1.452     0.632      0.031
H25   2.958   -1.358  0.679   -0.117  -0.028  -0.038  3.591      1.914      1.731      0.270
H26   1.619   -2.347  1.003   0.033   0.014   0.065   0.635      -0.245     -1.348     0.035
H27   1.964   -3.105  -1.391  0.122   0.162   -0.032  -3.999     -6.372     -2.019     0.728
H28   3.326   -2.257  -1.608  0.005   -0.015  0.016   1.931      0.615      -0.935     0.007
H29   -0.261  -3.124  -1.708  0.053   0.013   -0.058  0.075      -1.638     -1.413     -0.032
H30   -0.917  -4.053  0.576   -0.067  -0.039  -0.026  -1.081     0.970      -0.714     -0.027
H31   -0.695  -2.378  1.281   0.087   -0.055  -0.004  -1.190     -1.314     -2.457     0.011
H32   -2.593  -1.479  -0.262  -0.009  0.113   -0.019  1.907      -2.083     -0.182     0.125
H33   -2.701  -3.271  -0.944  -0.036  -0.022  0.045   1.700      2.307      0.796      0.038

Sum of the work: 9.155 eV. Energy above the relaxed shape: 8.487 eV

## O=[N+]([O-])c1cccc([N+](=O)[O-])c1

atom  x (Å)   y (Å)   z (Å)   dx (Å)  dy (Å)  dz (Å)  Fx (eV/Å)  Fy (eV/Å)  Fz (eV/Å)  work (eV)
O1    3.201   -1.035  -0.943  0.000   0.000   0.000   0.004      -0.016     -0.005     0.000
N2    2.528   -0.035  -0.748  0.000   0.000   0.000   -0.010     0.028      0.007      0.000
O3    2.922   1.114   -0.865  0.000   0.000   0.000   -0.037     -0.009     0.008      0.000
C4    1.129   -0.232  -0.338  0.000   0.000   0.000   0.006      -0.064     -0.002     0.000
C5    0.648   -1.524  -0.200  0.000   0.000   0.000   -0.015     -0.024     0.008      0.000
C6    -0.674  -1.705  0.191   0.000   0.000   0.000   0.004      0.026      0.005      0.000
C7    -1.490  -0.608  0.437   0.000   0.000   0.000   -0.018     -0.023     0.004      0.000
C8    -0.960  0.664   0.285   0.000   0.000   0.000   -0.011     -0.064     0.004      0.000
N9    -1.820  1.828   0.547   0.000   0.000   0.000   -0.002     -0.042     0.009      0.000
O10   -1.319  2.934   0.426   0.000   0.000   0.000   0.032      0.010      -0.016     0.000
O11   -2.976  1.608   0.871   0.000   0.000   0.000   -0.005     0.006      0.000      0.000
C12   0.350   0.887   -0.103  0.000   0.000   0.000   -1.416     -3.527     0.405      0.000
H13   1.304   -2.358  -0.395  0.000   0.000   0.000   -0.001     0.000      -0.003     0.000
H14   -1.067  -2.704  0.306   0.000   0.000   0.000   -0.001     0.004      -0.003     0.000
H15   -2.519  -0.720  0.743   0.000   0.000   0.000   0.010      -0.005     -0.006     0.000
H16   0.712   1.804   -0.205  -0.031  -0.080  0.010   1.463      3.699      -0.415     0.173

Sum of the work: 0.173 eV. Energy above the relaxed shape: 0.158 eV

## C[Si](C)(C)CC(=N)OCC1CCC1

atom  x (Å)   y (Å)   z (Å)   dx (Å)  dy (Å)  dz (Å)  Fx (eV/Å)  Fy (eV/Å)  Fz (eV/Å)  work (eV)
C1    0.477   -4.344  0.144   0.026   -0.063  0.063   -0.007     1.126      -1.253     0.075
Si2   0.500   -2.444  0.654   0.037   0.045   0.048   0.662      -2.380     -1.169     0.069
C3    1.672   -1.538  -0.625  0.130   -0.054  -0.091  -2.672     3.182      4.077      0.445
C4    1.101   -2.308  2.469   0.042   0.023   0.101   0.072      -1.642     -1.551     0.096
C5    -1.346  -1.953  0.432   -0.027  -0.093  -0.088  0.245      1.136      1.973      0.143
C6    -1.407  -0.494  0.842   0.029   -0.068  -0.079  -2.883     1.656      6.310      0.347
N7    -1.790  -0.029  2.170   -0.088  -0.088  0.102   2.534      1.667      -8.131     0.600
O8    -1.206  0.433   -0.115  -0.053  0.047   0.003   -0.094     -1.938     1.365      0.041
C9    -1.176  1.816   0.282   -0.012  0.026   0.120   -2.970     -0.630     -7.747     0.455
C10   -0.695  2.404   -1.117  0.056   -0.093  -0.022  0.442      3.952      4.102      0.217
C11   0.755   2.341   -1.513  0.038   -0.044  0.050   -6.126     2.664      -8.704     0.393
C12   0.679   3.846   -1.986  0.030   -0.028  -0.016  1.458      1.541      -1.346     -0.011
C13   -0.463  4.091   -1.082  0.099   0.063   -0.060  2.569      -4.678     4.758      0.163
H14   0.243   -4.309  -1.006  0.145   0.078   -0.060  -0.298     -0.401     2.128      0.101
H15   -0.248  -4.949  0.802   -0.049  -0.071  0.080   1.304      0.647      -1.371     0.110
H16   1.537   -4.694  0.099   0.083   0.015   -0.034  -0.843     -0.193     0.672      0.048
H17   1.511   -0.346  -0.228  -0.046  0.090   0.006   1.167      -3.027     -0.901     0.166
H18   1.153   -1.462  -1.533  -0.019  0.063   0.027   -0.048     -0.491     -1.633     0.037
H19   2.655   -1.937  -0.524  0.087   -0.082  0.004   0.684      0.173      -0.473     -0.022
H20   0.442   -2.930  3.102   0.005   -0.018  0.050   0.450      0.438      -0.173     0.007
H21   2.180   -2.623  2.558   0.095   0.067   0.092   -1.232     0.521      -0.017     0.042
H22   0.926   -1.280  2.599   -0.108  0.011   -0.096  0.181      1.441      1.119      0.056
H23   -1.958  -2.565  1.205   -0.024  -0.091  0.024   0.884      0.996      -1.568     0.075
H24   -1.731  -1.968  -0.577  -0.046  0.016   -0.077  0.030      -0.670     -0.292     -0.005
H25   -1.925  -0.704  2.830   -0.042  -0.010  0.107   -0.321     -2.947     1.589      -0.106
H26   -0.612  1.959   1.054   -0.138  -0.039  0.073   3.672      0.868      4.327      0.112
H27   -2.172  2.179   0.476   -0.009  0.096   -0.015  -0.397     -0.088     0.213      0.004
H28   -1.370  2.380   -1.897  0.059   0.144   0.013   -1.529     -1.178     -1.448     0.139
H29   1.276   2.288   -0.784  -0.102  0.049   -0.076  6.736      -1.017     9.005      0.711
H30   0.976   1.667   -2.279  0.022   0.017   0.049   0.694      -1.210     -0.937     0.026
H31   1.525   4.651   -1.829  0.003   0.156   -0.046  -1.123     -2.005     -0.564     0.145
H32   0.318   3.901   -3.049  -0.031  -0.084  -0.039  0.597      -0.078     0.832      0.022
H33   -1.278  4.630   -1.181  0.110   -0.030  0.159   -3.703     2.869      -1.456     0.362
H34   -0.129  4.310   0.012   0.116   -0.021  0.035   -0.140     -0.305     -1.738     0.035

Sum of the work: 5.097 eV. Energy above the relaxed shape: 5.205 eV

## CO/C(CC1CC1)=N/CO

atom  x (Å)   y (Å)   z (Å)   dx (Å)  dy (Å)  dz (Å)  Fx (eV/Å)  Fy (eV/Å)  Fz (eV/Å)  work (eV)
C1    0.286   -1.754  -2.565  0.016   0.002   -0.005  -1.152     -1.082     -0.968     0.008
O2    -0.546  -1.049  -1.667  -0.010  -0.050  -0.008  0.831      1.789      0.873      0.052
C3    0.092   0.027   -1.042  0.012   0.007   -0.009  -0.386     -1.170     -0.180     0.006
C4    -0.843  0.709   -0.093  0.040   -0.001  0.014   -1.872     -0.050     -1.422     0.047
C5    -1.400  -0.227  0.928   0.015   0.002   -0.020  -0.207     -0.334     1.113      0.013
C6    -1.888  0.288   2.265   -0.032  -0.053  0.002   1.792      2.670      -0.713     0.100
C7    -0.601  -0.454  2.187   -0.006  0.022   0.007   -0.154     -1.192     -0.066     0.013
N8    1.322   0.238   -1.264  0.015   -0.024  0.001   0.431      0.906      -0.104     0.008
C9    1.966   1.398   -0.581  0.033   0.035   -0.015  -1.099     -2.086     1.002      0.062
O10   2.232   1.010   0.793   -0.007  -0.028  0.016   -1.332     2.640      -0.882     0.039
H11   1.106   -2.226  -2.055  0.009   -0.003  -0.024  0.313      -0.199     0.224      0.001
H12   0.685   -1.129  -3.365  0.014   -0.013  -0.024  -0.108     0.103      0.156      0.003
H13   -0.412  -2.522  -2.995  -0.018  -0.016  -0.018  0.887      0.621      0.309      0.016
H14   -0.399  1.543   0.380   -0.008  -0.008  0.002   0.686      0.744      0.514      0.005
H15   -1.704  1.117   -0.693  0.004   0.019   0.015   0.748      -0.342     0.369      -0.001
H16   -1.990  -1.045  0.568   -0.008  0.020   0.003   0.110      -0.332     -0.317     0.004
H17   -2.704  -0.140  2.754   0.013   -0.044  0.009   -1.126     -0.602     0.463      -0.008
H18   -1.736  1.385   2.418   0.015   -0.023  0.015   -0.507     -1.020     -0.051     -0.008
H19   -0.589  -1.448  2.617   0.020   0.019   0.009   0.022      0.029      -0.150     0.000
H20   0.332   0.060   2.264   -0.015  0.012   0.014   0.247      0.389      0.063      -0.001
H21   2.872   1.612   -1.119  0.031   -0.006  -0.008  0.278      0.251      -0.090     -0.004
H22   1.286   2.236   -0.519  -0.016  -0.015  -0.002  0.175      0.336      -0.064     0.004
H23   2.755   0.257   0.742   0.005   0.031   -0.016  1.425      -2.070     -0.078     0.028

Sum of the work: 0.388 eV. Energy above the relaxed shape: 0.396 eV